Reaction energies (computed, gas phase, 298.15 K, ±2 kJ/mol)

reaction: type | heat of reaction (kJ/mol)
allylcyclopropane, C=CCC1CC1 + ethanol, CCO ⇌ OCC=CCC1CC1 + methane, C: reverse of the exchange of groups with methane | -19
OCC=CC(Cl)C1CC1 + hydrogen chloride, Cl ⇌ OCC=CCC1CC1 + chlorine, ClCl: reverse of the chlorination of a saturated carbon | 129
OCC(Cl)CCC1CC1 ⇌ OCC=CCC1CC1 + hydrogen chloride, Cl: reverse of the addition of hydrogen chloride to the C=C bond | 74
OCC(O)CCC1CC1 ⇌ OCC=CCC1CC1 + water, O: reverse of the addition of water to the C=C bond | 51
CC=CCC1CC1 + methanol, CO ⇌ OCC=CCC1CC1 + methane, C: reverse of the exchange of groups with methane | -21
OCCC(O)CC1CC1 ⇌ OCC=CCC1CC1 + water, O: reverse of the addition of water to the C=C bond | 52
OCCC(Br)CC1CC1 ⇌ OCC=CCC1CC1 + hydrogen bromide, Br: reverse of the addition of hydrogen bromide to the C=C bond | 79
OCCC(Cl)CC1CC1 ⇌ OCC=CCC1CC1 + hydrogen chloride, Cl: reverse of the addition of hydrogen chloride to the C=C bond | 71
Cc1oc([SiH3])cc1[N+](=O)[O-] + water, O ⇌ Cc1ccc([SiH3])o1 + nitric acid, O[N+](=O)[O-]: reverse of the nitration of the aromatic ring with nitric acid | 118
[SiH3]c1ccc(CCl)o1 + hydrogen chloride, Cl ⇌ Cc1ccc([SiH3])o1 + chlorine, ClCl: reverse of the chlorination of a saturated carbon | 106
Cc1cc([N+](=O)[O-])c([SiH3])o1 + water, O ⇌ Cc1ccc([SiH3])o1 + nitric acid, O[N+](=O)[O-]: reverse of the nitration of the aromatic ring with nitric acid | 123
Cc1cc(Cl)c([SiH3])o1 + hydrogen chloride, Cl ⇌ Cc1ccc([SiH3])o1 + chlorine, ClCl: reverse of the chlorination of the aromatic ring | 111
CNC(Cl)C(=O)O + hydrogen chloride, Cl ⇌ CNCC(=O)O + chlorine, ClCl: reverse of the chlorination of a saturated carbon | 134
CNCC(=O)OC + water, O ⇌ CNCC(=O)O + methanol, CO: reverse of the esterification with methanol | 21
acetic acid, CC(=O)O + dimethylamine, CNC ⇌ CNCC(=O)O + methane, C: reverse of the exchange of groups with methane | -15
CNCC(=O)NC + water, O ⇌ CNCC(=O)O + methylamine, CN: reverse of the condensation of the acid with methylamine | 36
dimethylamine, CNC + carbon dioxide, O=C=O ⇌ CNCC(=O)O: reverse of the loss of carbon dioxide | 23
CCNC + formic acid, O=CO ⇌ CNCC(=O)O + methane, C: reverse of the exchange of groups with methane | -38
O=C(O)CNCCl + hydrogen chloride, Cl ⇌ CNCC(=O)O + chlorine, ClCl: reverse of the chlorination of a saturated carbon | 142
N#CCN + 2 water, O ⇌ N#CC[N+](=O)[O-] + 3 hydrogen, [H][H]: reverse of the reduction of the nitro group with hydrogen | 471
N#CC(Cl)[N+](=O)[O-] + hydrogen chloride, Cl ⇌ N#CC[N+](=O)[O-] + chlorine, ClCl: reverse of the chlorination of a saturated carbon | 80
hydrogen cyanide, C#N + CC[N+](=O)[O-] ⇌ N#CC[N+](=O)[O-] + methane, C: reverse of the exchange of groups with methane | 9
NC(=O)C[N+](=O)[O-] ⇌ N#CC[N+](=O)[O-] + water, O: reverse of the addition of water to the C≡N bond | 105
acetonitrile, CC#N + nitromethane, C[N+](=O)[O-] ⇌ N#CC[N+](=O)[O-] + methane, C: reverse of the exchange of groups with methane | 34
OB(O)c1nsnc1Cl + hydrogen chloride, Cl ⇌ OB(O)c1cnsn1 + chlorine, ClCl: reverse of the chlorination of the aromatic ring | 109
O=[N+]([O-])c1nsnc1B(O)O + water, O ⇌ OB(O)c1cnsn1 + nitric acid, O[N+](=O)[O-]: reverse of the nitration of the aromatic ring with nitric acid | 107
CC1COC(S)C1 + formamide, NC=O ⇌ NC(=O)C1COC(S)C1 + methane, C: reverse of the exchange of groups with methane | -34
NC(=O)C1(Cl)COC(S)C1 + hydrogen chloride, Cl ⇌ NC(=O)C1COC(S)C1 + chlorine, ClCl: reverse of the chlorination of a saturated carbon | 120
ammonia, N + O=C(O)C1COC(S)C1 ⇌ NC(=O)C1COC(S)C1 + water, O: reverse of the hydrolysis of the C(=O)-N bond | -5
NC(=O)C1COC(S)C1Cl + hydrogen chloride, Cl ⇌ NC(=O)C1COC(S)C1 + chlorine, ClCl: reverse of the chlorination of a saturated carbon | 117